Starfish cut from graphene, hydrogen on its rim, C74H26, heated, 1.5 ps at each temperature, computed:

temperature (K): 1000, 1800, 2500, 3200, 4000
bonds left from before heating: 100%, 100%, 100%, 100%, 100%
pieces: 1, 1, 1, 1, 1
outcome: holds its shape, holds its shape, holds its shape, holds its shape, holds its shape